Proton affinities of CC(=O)NC1CCC(=O)C(C)C1 (computed, isolated molecules, 298.15 K, from a machine-learned potential, ±0.02 eV)

| ion formed | atom | proton affinity (eV) |
| --- | --- | --- |
| CC(=[OH+])NC1CCC(=O)C(C)C1 | O | 9.234 |